Bonds broken and formed (computed, gas phase, 298.15 K, bond dissociation enthalpies in kJ/mol, from a machine-learned potential, ±3 kJ/mol)

C#CCOc1cccc(C(=O)O)c1 + hydrogen ([H][H]) → propyne (C#CC) + O=C(O)c1cccc(O)c1; broken C-O in C#CCOc1cccc(C(=O)O)c1 226.7, H-H in hydrogen ([H][H]) 435.4; formed C-H in propyne (C#CC) 382.9, O-H in O=C(O)c1cccc(O)c1 373.5; ΔH 662.1 - 756.4 = -94.3 kJ/mol

CC(c1ccccc1)c1ccc([N+](=O)[O-])cc1 + chlorine (ClCl) → O=[N+]([O-])c1ccc(C(CCl)c2ccccc2)cc1 + hydrogen chloride (Cl); broken C-H in CC(c1ccccc1)c1ccc([N+](=O)[O-])cc1 427.0, Cl-Cl in chlorine (ClCl) 242.0; formed C-Cl in O=[N+]([O-])c1ccc(C(CCl)c2ccccc2)cc1 354.5, H-Cl in hydrogen chloride (Cl) 431.1; ΔH 669.0 - 785.6 = -116.6 kJ/mol